# Electron affinities of radicals (calculated, isolated molecules, 298.15 K, ±0.02 eV)

| radical | anion | electron affinity (eV) |
| --- | --- | --- |
| [CH2]S(=O)(=O)CC=NCF | [CH2-]S(=O)(=O)CC=NCF | 2.468 |
| CS(=O)(=O)[CH]C=NCF | CS(=O)(=O)[CH-]C=NCF | 2.937 |